## Bond strengths (calculated, isolated molecules, 298.15 K, from a machine-learned potential, ±0.02 eV)

### CSC1CC(=O)N(Cc2ccccc2)C1

bond	radicals formed	bond dissociation enthalpy (eV)
C-H	CSC1CC(=O)N(Cc2cc[c]cc2)C1 + [H] (hydrogen atom)	4.894
C-H	CSC1CC(=O)N(Cc2c[c]ccc2)C1 + [H] (hydrogen atom)	4.885
C-H	CSC1CC(=O)N(Cc2[c]cccc2)C1 + [H] (hydrogen atom)	4.878
C-C	[CH2]N1CC(SC)CC1=O + [c]1ccccc1 (phenyl radical)	4.201
C-H	[CH2]SC1CC(=O)N(Cc2ccccc2)C1 + [H] (hydrogen atom)	4.102
C-H	CSC1[CH]C(=O)N(Cc2ccccc2)C1 + [H] (hydrogen atom)	4.068
C-H	CS[C]1CC(=O)N(Cc2ccccc2)C1 + [H] (hydrogen atom)	4.001
C-H	CSC1[CH]N(Cc2ccccc2)C(=O)C1 + [H] (hydrogen atom)	3.922
C-H	CSC1CC(=O)N([CH]c2ccccc2)C1 + [H] (hydrogen atom)	3.798
C-N	CSC1C[N]C(=O)C1 + [CH2]c1ccccc1 (benzyl radical)	3.633
C-S	[CH3] (methyl radical) + O=C1CC([S])CN1Cc1ccccc1	3.254
C-S	C[S] + O=C1C[CH]CN1Cc1ccccc1	3.093

### CSC1CC(=O)N(F)C1

bond	radicals formed	bond dissociation enthalpy (eV)
C-H	[CH2]SC1CC(=O)N(F)C1 + [H] (hydrogen atom)	4.085
C-H	CSC1[CH]C(=O)N(F)C1 + [H] (hydrogen atom)	4.069
C-H	CSC1[CH]N(F)C(=O)C1 + [H] (hydrogen atom)	4.042
C-H	CS[C]1CC(=O)N(F)C1 + [H] (hydrogen atom)	4.008
C-S	[CH3] (methyl radical) + O=C1CC([S])CN1F	3.235
C-S	C[S] + O=C1C[CH]CN1F	3.087
F-N	CSC1C[N]C(=O)C1 + [F] (fluorine atom)	3.006

### CSC1CC(=O)N(N(C)C)C1

bond	radicals formed	bond dissociation enthalpy (eV)
C-H	[CH2]N(C)N1CC(SC)CC1=O + [H] (hydrogen atom)	4.138
C-H	[CH2]SC1CC(=O)N(N(C)C)C1 + [H] (hydrogen atom)	4.087
C-H	CSC1[CH]C(=O)N(N(C)C)C1 + [H] (hydrogen atom)	4.075
C-H	CS[C]1CC(=O)N(N(C)C)C1 + [H] (hydrogen atom)	3.967
C-H	CSC1[CH]N(N(C)C)C(=O)C1 + [H] (hydrogen atom)	3.949
C-S	[CH3] (methyl radical) + CN(C)N1CC([S])CC1=O	3.226
C-S	C[S] + CN(C)N1C[CH]CC1=O	3.062
N-N	CSC1C[N]C(=O)C1 + C[N]C	3.001
C-N	C[N]N1CC(SC)CC1=O + [CH3] (methyl radical)	2.922

### CSC1CC(=O)N(NC(C)=O)C1

bond	radicals formed	bond dissociation enthalpy (eV)
C-H	[CH2]C(=O)NN1CC(SC)CC1=O + [H] (hydrogen atom)	4.280
C-H	CSC1[CH]N(NC(C)=O)C(=O)C1 + [H] (hydrogen atom)	4.077
C-H	[CH2]SC1CC(=O)N(NC(C)=O)C1 + [H] (hydrogen atom)	4.071
C-H	CSC1[CH]C(=O)N(NC(C)=O)C1 + [H] (hydrogen atom)	4.051
C-H	CS[C]1CC(=O)N(NC(C)=O)C1 + [H] (hydrogen atom)	3.992
N-H	CSC1CC(=O)N([N]C(C)=O)C1 + [H] (hydrogen atom)	3.959
C-C	CSC1CC(=O)N(N[C]=O)C1 + [CH3] (methyl radical)	3.925
N-N	CSC1C[N]C(=O)C1 + CC([NH])=O	3.538
C-N	CSC1CC(=O)N([NH])C1 + C[C]=O (acetyl radical)	3.261
C-S	[CH3] (methyl radical) + CC(=O)NN1CC([S])CC1=O	3.224
C-S	C[S] + CC(=O)NN1C[CH]CC1=O	3.079

### CSC1CC(=O)N(O)C1

bond	radicals formed	bond dissociation enthalpy (eV)
C-H	[CH2]SC1CC(=O)N(O)C1 + [H] (hydrogen atom)	4.081
C-H	CSC1[CH]C(=O)N(O)C1 + [H] (hydrogen atom)	4.046
C-H	CS[C]1CC(=O)N(O)C1 + [H] (hydrogen atom)	3.996
C-H	CSC1[CH]N(O)C(=O)C1 + [H] (hydrogen atom)	3.966
O-H	CSC1CC(=O)N([O])C1 + [H] (hydrogen atom)	3.468
C-S	[CH3] (methyl radical) + O=C1CC([S])CN1O	3.229
C-S	C[S] + O=C1C[CH]CN1O	3.077
N-O	CSC1C[N]C(=O)C1 + [OH] (hydroxyl radical)	2.984

### CSC1CC(=O)N(OC(C)=O)C1

bond	radicals formed	bond dissociation enthalpy (eV)
C-H	[CH2]C(=O)ON1CC(SC)CC1=O + [H] (hydrogen atom)	4.315
C-C	CSC1CC(=O)N(O[C]=O)C1 + [CH3] (methyl radical)	4.180
C-H	[CH2]SC1CC(=O)N(OC(C)=O)C1 + [H] (hydrogen atom)	4.126
C-H	CSC1[CH]C(=O)N(OC(C)=O)C1 + [H] (hydrogen atom)	4.079
C-H	CSC1[CH]N(OC(C)=O)C(=O)C1 + [H] (hydrogen atom)	4.053
C-H	CS[C]1CC(=O)N(OC(C)=O)C1 + [H] (hydrogen atom)	3.980
C-S	[CH3] (methyl radical) + CC(=O)ON1CC([S])CC1=O	3.212
C-S	C[S] + CC(=O)ON1C[CH]CC1=O	3.071
C-O	CSC1CC(=O)N([O])C1 + C[C]=O (acetyl radical)	3.043
N-O	CSC1C[N]C(=O)C1 + CC([O])=O	2.557